# Reaction energies, calculated (isolated molecules, 298.15 K, from a machine-learned potential, ±3 kJ/mol)

reaction	ΔH (kJ/mol)	Gibbs energy of reaction (kJ/mol)
C#Cc1cnccc1C#N + nitric acid, O[N+](=O)[O-] ⇌ C#Cc1cncc([N+](=O)[O-])c1C#N + water, O	-87.1	-81.3
C#Cc1cnccc1C#N + chlorine, ClCl ⇌ C#Cc1c(C#N)ccnc1Cl + hydrogen chloride, Cl	-119.8	-117.5
C#Cc1cnccc1C(=O)O + hydrogen, [H][H] ⇌ C=Cc1cnccc1C(=O)O	-176.6	-138.5
C#Cc1cnccc1C(=O)O + methylamine, CN ⇌ C#Cc1cnccc1C(=O)NC + water, O	-43.2	-39.1
C#Cc1cnccc1C(C)=O + chlorine, ClCl ⇌ C#Cc1cnccc1C(=O)CCl + hydrogen chloride, Cl	-101.9	-99.6
C#Cc1cnccc1C(C)=O + nitric acid, O[N+](=O)[O-] ⇌ C#Cc1c(C(C)=O)ccnc1[N+](=O)[O-] + water, O	-100.0	-95.7
C#Cc1cnccc1C(F)(F)F + chlorine, ClCl ⇌ C#Cc1cnc(Cl)cc1C(F)(F)F + hydrogen chloride, Cl	-124.0	-121.8
C#Cc1cnccc1C(F)(F)F + methane, C ⇌ acetylene, C#C + Cc1cnccc1C(F)(F)F	22.9	22.2
C#Cc1cnccc1C(N)=O + water, O ⇌ C#Cc1cnccc1C(=O)O + ammonia, N	17.1	17.0
C#Cc1cnccc1C(N)=O + nitric acid, O[N+](=O)[O-] ⇌ C#Cc1cnc([N+](=O)[O-])cc1C(N)=O + water, O	-111.3	-105.8
C#Cc1cnccc1C1CC1 + hydrogen, [H][H] ⇌ C=Cc1cnccc1C1CC1	-163.6	-126.5
C#Cc1cnccc1C1CC1 + hydrogen, [H][H] ⇌ C#Cc1cnccc1CCC	-150.8	-119.0
C#Cc1cnccc1CC + nitric acid, O[N+](=O)[O-] ⇌ C#Cc1c(CC)ccnc1[N+](=O)[O-] + water, O	-104.9	-100.6
C#Cc1cnccc1CC + chlorine, ClCl ⇌ C#Cc1cnccc1C(C)Cl + hydrogen chloride, Cl	-121.2	-117.8
C#Cc1cnccc1NC(C)=O + nitric acid, O[N+](=O)[O-] ⇌ C#Cc1cnc([N+](=O)[O-])cc1NC(C)=O + water, O	-115.1	-109.5
C#Cc1cnccc1NC(C)=O + water, O ⇌ C#Cc1cnccc1N + acetic acid, CC(=O)O	0.8	-4.4
C#Cc1cnccc1O + nitric acid, O[N+](=O)[O-] ⇌ C#Cc1cncc([N+](=O)[O-])c1O + water, O	-115.6	-108.7
C#Cc1cnccc1O + chlorine, ClCl ⇌ C#Cc1cnc(Cl)cc1O + hydrogen chloride, Cl	-126.9	-124.9
C#Cc1cnccc1S(C)(=O)=O + nitric acid, O[N+](=O)[O-] ⇌ C#Cc1cncc([N+](=O)[O-])c1S(C)(=O)=O + water, O	-75.2	-68.8
C#Cc1cnccc1S(C)(=O)=O + nitric acid, O[N+](=O)[O-] ⇌ C#Cc1c(S(C)(=O)=O)ccnc1[N+](=O)[O-] + water, O	-95.6	-91.1
C#Cc1cnccc1SC + nitric acid, O[N+](=O)[O-] ⇌ C#Cc1cncc([N+](=O)[O-])c1SC + water, O	-95.0	-89.9
C#Cc1cnccc1SC + nitric acid, O[N+](=O)[O-] ⇌ C#Cc1c(SC)ccnc1[N+](=O)[O-] + water, O	-102.1	-98.1
C#Cc1cnccc1[N+](=O)[O-] + methane, C ⇌ acetylene, C#C + Cc1cnccc1[N+](=O)[O-]	16.9	17.3
C#Cc1cnccc1[N+](=O)[O-] + nitric acid, O[N+](=O)[O-] ⇌ C#Cc1c([N+](=O)[O-])ccnc1[N+](=O)[O-] + water, O	-91.9	-87.6